Geometry and vibrations (calculated, isolated molecules, Å, at the energy minimum)

N#Cc1ccc(/C=C(\C2CC2)C(F)(F)F)cc1, C13H10F3N

27
C13H10F3N
H 2.068 1.867 0.095
C -2.422 1.034 -0.748
H 1.032 -1.844 -1.328
C 1.837 -0.265 -0.248
C 0.808 -0.931 -0.790
H 0.341 2.065 1.870
C 1.782 0.953 0.601
C -0.616 -0.576 -0.737
F 3.781 -1.295 0.612
C -1.066 0.747 -0.777
H 2.782 1.704 2.437
H -0.353 1.554 -0.849
F 4.033 0.212 -0.904
H -2.768 2.056 -0.786
C 3.230 -0.781 -0.498
H -3.641 -2.133 -0.610
C -1.560 -1.607 -0.697
F 3.283 -1.736 -1.430
C -4.754 0.290 -0.633
H 2.495 -0.095 2.427
C 0.772 1.089 1.704
H -1.222 -2.635 -0.692
C 2.214 0.874 2.046
C -3.351 -0.006 -0.675
N -5.886 0.530 -0.595
H 0.096 0.261 1.860
C -2.917 -1.333 -0.654

Vibrational wavenumbers, cm⁻¹: 34, 35, 49, 76, 103, 129, 157, 166, 203, 211, 280, 291, 343, 382, 410, 423, 467, 480, 531, 550, 561, 577, 648, 673, 696, 721, 757, 765, 805, 835, 850, 854, 861, 912, 929, 949, 981, 992, 1040, 1045, 1067, 1094, 1130, 1130, 1136, 1174, 1197, 1204, 1208, 1223, 1230, 1249, 1306, 1324, 1343, 1359, 1435, 1449, 1475, 1517, 1546, 1602, 1657, 1708, 2280, 3149, 3151, 3160, 3177, 3187, 3204, 3212, 3220, 3238, 3255
Zero-point energy: 5.441 eV
Entropy at 298.15 K (vibrations below 60 cm^-1 counted as 60): 515.4 J/(mol K)
Rotational constants (GHz): 1.159, 0.216, 0.198

N#Cc1ccc(/C=C(/O)C2CC2)cc1, C12H11NO

25
C12H11NO
C -2.158 0.229 -0.029
H -2.834 -3.130 -0.349
C 0.208 1.079 0.020
H 2.569 -0.420 1.962
H -2.689 -1.872 -1.664
C -0.905 -2.017 -0.366
C 4.407 0.935 0.590
C -2.350 -2.233 -0.703
O -3.468 0.584 -0.205
C -1.947 -1.194 0.325
C 2.145 0.209 1.193
H -1.596 2.137 -0.572
H -0.397 -2.771 0.214
C 1.069 1.868 -0.754
H 3.095 2.431 -1.188
H -2.168 -1.451 1.355
H -3.990 -0.221 -0.236
H 0.131 -0.318 1.653
H -0.295 -1.515 -1.102
C 2.988 0.985 0.395
H 0.650 2.520 -1.509
C 2.442 1.823 -0.579
C -1.232 1.184 -0.210
C 0.773 0.263 1.009
N 5.553 0.895 0.750

Vibrational wavenumbers, cm⁻¹: 36, 59, 87, 108, 136, 167, 213, 247, 299, 317, 366, 390, 412, 474, 483, 547, 556, 573, 613, 656, 721, 754, 768, 812, 837, 840, 851, 868, 890, 941, 966, 976, 989, 1039, 1061, 1095, 1106, 1130, 1134, 1187, 1199, 1207, 1217, 1225, 1240, 1269, 1315, 1340, 1372, 1435, 1453, 1472, 1514, 1547, 1598, 1656, 1724, 2278, 3142, 3145, 3155, 3169, 3185, 3199, 3209, 3217, 3236, 3250, 3828
Zero-point energy: 5.424 eV
Entropy at 298.15 K (vibrations below 60 cm^-1 counted as 60): 464.7 J/(mol K)
Rotational constants (GHz): 1.751, 0.341, 0.305

N#Cc1ccc(/C=C(/c2cccs2)C2CC2)cc1, C16H13NS

31
C16H13NS
C -3.090 0.357 -1.860
H 0.014 2.091 -0.082
H -3.310 -0.692 -1.747
H 3.446 1.438 3.102
C 4.983 -0.632 2.419
C -0.927 -1.211 -0.591
C 3.281 -0.939 0.684
H -0.735 -1.713 -1.531
C -3.436 2.546 -2.524
C 1.373 0.548 0.548
C -0.568 -1.970 0.654
C -1.946 0.934 -1.362
C 3.763 -0.228 1.784
H -0.082 -2.927 0.532
H -2.624 -1.177 0.838
C 0.135 1.012 -0.083
C -2.007 -1.846 0.256
C 2.098 -0.552 0.075
H -0.239 -1.400 1.509
H -2.513 -2.714 -0.138
C -3.943 1.279 -2.521
H 1.350 2.134 1.994
H 1.739 -1.097 -0.786
C 3.064 0.884 2.257
C -0.848 0.277 -0.648
S -1.919 2.623 -1.735
H -3.867 3.436 -2.949
C 1.888 1.268 1.633
N 5.968 -0.963 2.932
H 3.839 -1.785 0.310
H -4.887 1.015 -2.971

Vibrational wavenumbers, cm⁻¹: 26, 35, 42, 79, 101, 117, 140, 148, 182, 204, 256, 272, 329, 369, 373, 411, 457, 476, 503, 549, 558, 575, 620, 640, 655, 710, 717, 736, 758, 759, 795, 819, 840, 841, 850, 854, 867, 882, 904, 919, 943, 979, 991, 999, 1039, 1062, 1071, 1092, 1099, 1117, 1129, 1134, 1197, 1206, 1220, 1223, 1233, 1239, 1271, 1312, 1334, 1354, 1387, 1430, 1443, 1471, 1474, 1514, 1542, 1562, 1597, 1654, 1660, 2278, 3135, 3140, 3143, 3152, 3184, 3200, 3209, 3216, 3218, 3231, 3235, 3245, 3254
Zero-point energy: 6.583 eV
Entropy at 298.15 K (vibrations below 60 cm^-1 counted as 60): 530.9 J/(mol K)
Rotational constants (GHz): 1.016, 0.175, 0.156

N#Cc1ccc(/C=C(\c2cccs2)C2CC2)cc1, C16H13NS

31
C16H13NS
C -2.326 2.568 -1.732
C -0.460 -0.393 3.336
C -3.266 1.693 -0.951
H -2.598 3.602 -1.876
S -2.529 0.015 1.897
C 3.016 -2.234 -0.848
C -1.000 0.487 1.250
C -0.908 1.125 -0.071
H 4.338 -0.758 -1.671
H -3.331 0.657 -1.250
C 4.016 -3.260 -0.816
C -1.955 2.145 -0.344
C 0.006 0.213 2.142
H -2.430 -0.996 4.111
H -0.250 -1.735 -0.107
H 1.470 -3.502 -0.063
C 3.335 -0.963 -1.324
C -1.816 -0.567 3.337
H 0.118 1.474 -1.843
H 1.041 0.444 1.941
C 0.754 -1.516 -0.439
C 0.058 0.842 -0.965
H 0.178 -0.680 4.158
H 2.609 1.007 -1.727
H -1.809 2.114 -2.563
H -4.176 2.123 -0.563
C 2.361 0.023 -1.353
C 1.064 -0.228 -0.894
C 1.716 -2.510 -0.413
H -2.053 2.897 0.429
N 4.827 -4.087 -0.789

Vibrational wavenumbers, cm⁻¹: 29, 30, 46, 71, 80, 102, 131, 141, 188, 194, 255, 265, 342, 356, 393, 410, 469, 497, 539, 551, 556, 575, 595, 626, 656, 695, 712, 730, 748, 763, 793, 827, 839, 851, 854, 856, 871, 888, 904, 922, 940, 977, 992, 1023, 1039, 1052, 1064, 1087, 1095, 1118, 1131, 1135, 1184, 1198, 1203, 1223, 1233, 1246, 1267, 1306, 1332, 1357, 1386, 1424, 1438, 1471, 1474, 1513, 1544, 1569, 1599, 1655, 1675, 2278, 3145, 3154, 3157, 3161, 3184, 3196, 3208, 3211, 3213, 3226, 3235, 3248, 3254
Zero-point energy: 6.582 eV
Entropy at 298.15 K (vibrations below 60 cm^-1 counted as 60): 535.2 J/(mol K)
Rotational constants (GHz): 0.656, 0.228, 0.183